Molecules relaxed and distorted, calculated positions (Å). Atoms in the order of the SMILES, hydrogens last

## C=C/C=C(/C=O)C(C)(C)C

1.978 eV higher:
24
positions
C 0.069 1.856 3.176
C 0.018 0.994 2.167
C 0.049 1.355 0.815
C 0.049 0.697 -0.411
C 0.056 1.650 -1.520
O 0.107 1.500 -2.626
C 0.001 -0.773 -0.681
C 1.198 -1.150 -1.507
C -1.206 -1.083 -1.512
C 0.017 -1.653 0.638
H 0.109 2.879 2.964
H 0.001 1.475 4.271
H -0.041 -0.138 2.478
H 0.165 2.521 0.717
H 0.054 2.737 -1.247
H 1.237 -2.166 -1.716
H 2.182 -0.963 -0.988
H 1.244 -0.548 -2.469
H -1.273 -2.138 -1.771
H -1.351 -0.567 -2.446
H -2.241 -0.782 -0.960
H -0.131 -2.666 0.244
H 0.856 -1.524 1.169
H -1.018 -1.523 1.228

Relaxed:
24
positions
C 0.018 1.847 3.190
C 0.006 0.949 2.193
C 0.030 1.387 0.808
C 0.025 0.727 -0.376
C 0.062 1.674 -1.524
O 0.068 1.385 -2.700
C -0.014 -0.761 -0.683
C 1.239 -1.139 -1.486
C -1.272 -1.068 -1.512
C -0.051 -1.654 0.554
H 0.046 2.909 2.985
H -0.002 1.539 4.224
H -0.021 -0.099 2.435
H 0.060 2.471 0.722
H 0.085 2.736 -1.218
H 1.213 -2.207 -1.709
H 2.139 -0.939 -0.904
H 1.296 -0.592 -2.422
H -1.303 -2.135 -1.733
H -1.275 -0.520 -2.450
H -2.171 -0.812 -0.950
H -0.078 -2.693 0.224
H 0.837 -1.527 1.173
H -0.940 -1.477 1.159

## C#CC[C@H](C=C)C[C@@H](C=C)C(C)C

Relaxed:
33
positions
C -0.458 0.596 5.065
C -0.134 0.976 3.967
C 0.232 1.403 2.620
C 0.091 0.281 1.576
C 1.035 -0.841 1.877
C 0.664 -2.082 2.188
C 0.341 0.857 0.179
C 0.074 -0.137 -0.954
C -1.387 -0.475 -1.017
C -1.881 -1.707 -0.895
C 0.623 0.377 -2.301
C 0.533 -0.699 -3.375
C -0.047 1.661 -2.783
H -0.737 0.264 6.033
H 1.263 1.767 2.622
H -0.400 2.243 2.328
H -0.931 -0.103 1.626
H 2.094 -0.595 1.834
H -0.382 -2.352 2.240
H 1.392 -2.851 2.403
H 1.379 1.201 0.118
H -0.290 1.739 0.048
H 0.614 -1.061 -0.726
H -2.072 0.355 -1.158
H -2.945 -1.898 -0.943
H -1.228 -2.556 -0.740
H 1.682 0.595 -2.130
H -0.507 -0.928 -3.608
H 1.012 -1.624 -3.049
H 1.021 -0.370 -4.293
H 0.046 2.470 -2.060
H 0.410 1.996 -3.713
H -1.107 1.499 -2.979

0.599 eV higher:
33
positions
C -0.467 0.596 5.065
C -0.130 0.998 3.958
C 0.244 1.397 2.618
C 0.110 0.333 1.598
C 1.056 -0.826 1.898
C 0.703 -2.111 2.174
C 0.309 0.825 0.179
C 0.050 -0.118 -0.943
C -1.419 -0.467 -0.997
C -1.888 -1.690 -0.891
C 0.601 0.371 -2.283
C 0.571 -0.706 -3.400
C -0.023 1.643 -2.807
H -0.766 0.296 6.071
H 1.236 1.768 2.598
H -0.402 2.241 2.297
H -0.923 -0.105 1.647
H 2.077 -0.606 1.851
H -0.402 -2.341 2.218
H 1.405 -2.854 2.434
H 1.390 1.201 0.088
H -0.297 1.711 0.023
H 0.626 -1.083 -0.723
H -2.082 0.364 -1.154
H -2.927 -1.910 -0.983
H -1.242 -2.574 -0.750
H 1.693 0.615 -2.137
H -0.458 -0.902 -3.620
H 1.005 -1.660 -3.046
H 1.047 -0.348 -4.277
H -0.008 2.477 -2.066
H 0.386 2.007 -3.726
H -1.109 1.515 -2.989

## C=C/C=C(\C(=O)[S@](C)=O)P(C)C

Relaxed:
25
positions
C -2.649 -3.179 0.028
C -1.571 -2.389 0.101
C -1.673 -0.964 0.353
C -0.645 -0.097 0.427
C 0.751 -0.526 0.186
O 1.647 -0.557 0.988
S 1.094 -1.066 -1.580
C 2.648 -0.171 -1.712
O 0.107 -0.419 -2.476
P -0.976 1.671 0.758
C -0.016 1.917 2.305
C 0.189 2.442 -0.438
H -2.560 -4.237 -0.166
H -3.644 -2.774 0.160
H -0.585 -2.822 -0.029
H -2.672 -0.571 0.513
H 3.282 -0.455 -0.876
H 2.437 0.895 -1.711
H 3.096 -0.467 -2.657
H -0.516 1.410 3.127
H 1.006 1.545 2.222
H 0.005 2.985 2.523
H 1.230 2.197 -0.214
H 0.074 3.524 -0.385
H -0.057 2.109 -1.446

0.901 eV higher:
25
positions
C -2.649 -3.179 0.028
C -1.571 -2.389 0.101
C -1.673 -0.964 0.353
C -0.645 -0.097 0.427
C 0.751 -0.526 0.186
O 1.647 -0.557 0.988
S 1.094 -1.066 -1.580
C 2.562 -0.119 -1.520
O 0.107 -0.419 -2.476
P -0.976 1.671 0.758
C -0.016 1.917 2.305
C 0.189 2.442 -0.438
H -2.560 -4.237 -0.166
H -3.644 -2.774 0.160
H -0.585 -2.822 -0.029
H -2.672 -0.571 0.513
H 3.282 -0.455 -0.876
H 2.437 0.895 -1.711
H 3.096 -0.467 -2.657
H -0.516 1.410 3.127
H 1.006 1.545 2.222
H 0.005 2.985 2.523
H 1.230 2.197 -0.214
H 0.074 3.524 -0.385
H -0.057 2.109 -1.446

## C[S@](=O)NC(=S)NS

Relaxed:
14
positions
C 0.169 2.356 0.487
S -1.131 1.334 -0.197
O -2.212 1.336 0.795
N -0.365 -0.184 0.086
C 0.483 -0.759 -0.787
S 1.152 0.044 -2.074
N 0.793 -2.073 -0.549
S 0.178 -3.029 0.692
H -0.160 3.388 0.379
H 1.081 2.182 -0.079
H 0.276 2.092 1.536
H -0.782 -0.720 0.840
H 1.443 -2.472 -1.206
H -0.926 -3.492 0.076

1.839 eV higher:
14
positions
C 0.169 2.356 0.487
S -1.131 1.334 -0.197
O -2.212 1.336 0.795
N -0.365 -0.184 0.086
C 0.483 -0.759 -0.787
S 1.350 0.284 -2.461
N 0.793 -2.073 -0.549
S 0.178 -3.029 0.692
H -0.160 3.388 0.379
H 1.081 2.182 -0.079
H 0.276 2.092 1.536
H -0.782 -0.720 0.840
H 1.443 -2.472 -1.206
H -0.926 -3.492 0.076

## C=C(C=O)/C=C\CF

Relaxed:
15
positions
C 0.256 -0.794 1.380
C 0.206 -0.990 0.052
C 0.974 -2.135 -0.491
O 0.979 -2.454 -1.658
C -0.592 -0.212 -0.900
C -0.812 1.108 -0.858
C -0.229 2.034 0.156
F -1.059 2.122 1.280
H 0.875 -1.437 1.992
H -0.322 -0.027 1.873
H 1.554 -2.701 0.258
H -1.001 -0.782 -1.725
H -1.440 1.548 -1.621
H -0.133 3.041 -0.241
H 0.742 1.682 0.502

3.501 eV higher:
15
positions
C 0.279 -0.871 1.322
C 0.087 -0.990 -0.035
C 0.956 -2.076 -0.449
O 0.997 -2.481 -1.692
C -0.594 -0.285 -0.841
C -0.884 1.167 -0.925
C -0.180 2.041 0.065
F -0.992 1.974 1.341
H 0.876 -1.511 1.973
H -0.398 0.060 1.939
H 1.565 -2.724 0.339
H -1.035 -0.853 -1.845
H -1.479 1.519 -1.623
H -0.155 3.124 -0.283
H 0.754 1.757 0.621

## N#C/C(O)=C\C(=O)CCc1ccccc1

0.578 eV higher:
26
positions
N 3.135 2.162 -0.230
C 2.417 1.563 -0.913
C 1.457 1.030 -1.843
O 0.998 1.914 -2.760
C 0.989 -0.226 -1.807
C 1.453 -1.201 -0.800
O 2.527 -1.085 -0.241
C 0.565 -2.426 -0.424
C -0.045 -2.040 0.992
C -0.728 -0.701 1.072
C -0.031 0.425 1.511
C -0.630 1.680 1.502
C -1.940 1.823 1.056
C -2.648 0.706 0.625
C -2.042 -0.546 0.631
H 1.372 2.782 -2.588
H 0.197 -0.491 -2.492
H -0.324 -2.374 -1.133
H 1.048 -3.254 -0.431
H -0.740 -2.837 1.261
H 0.789 -2.073 1.691
H 0.993 0.319 1.848
H -0.074 2.542 1.842
H -2.409 2.798 1.052
H -3.668 0.809 0.285
H -2.596 -1.413 0.295

Relaxed:
26
positions
N 3.135 2.162 -0.230
C 2.417 1.563 -0.913
C 1.457 1.030 -1.843
O 0.998 1.914 -2.760
C 0.989 -0.226 -1.807
C 1.453 -1.201 -0.800
O 2.527 -1.085 -0.241
C 0.499 -2.312 -0.422
C -0.045 -2.040 0.992
C -0.728 -0.701 1.072
C -0.031 0.425 1.511
C -0.630 1.680 1.502
C -1.940 1.823 1.056
C -2.648 0.706 0.625
C -2.042 -0.546 0.631
H 1.372 2.782 -2.588
H 0.197 -0.491 -2.492
H -0.324 -2.374 -1.133
H 1.048 -3.254 -0.431
H -0.740 -2.837 1.261
H 0.789 -2.073 1.691
H 0.993 0.319 1.848
H -0.074 2.542 1.842
H -2.409 2.798 1.052
H -3.668 0.809 0.285
H -2.596 -1.413 0.295

## COC/C=C\C=C\C#N

Relaxed:
18
positions
C 2.762 -0.029 -0.458
O 1.356 -0.054 -0.333
C 0.753 -0.596 -1.478
C -0.734 -0.652 -1.392
C -1.569 -0.277 -0.409
C -1.227 0.302 0.875
C -2.180 0.638 1.764
C -1.859 1.208 3.032
N -1.619 1.671 4.068
H 3.160 -1.040 -0.583
H 3.069 0.581 -1.311
H 3.158 0.404 0.455
H 1.029 -0.007 -2.364
H 1.129 -1.614 -1.655
H -1.185 -1.066 -2.286
H -2.629 -0.420 -0.588
H -0.186 0.461 1.111
H -3.230 0.490 1.552

1.184 eV higher:
18
positions
C 2.762 -0.029 -0.458
O 1.356 -0.054 -0.333
C 0.753 -0.596 -1.478
C -0.644 -0.569 -1.214
C -1.569 -0.277 -0.409
C -1.227 0.302 0.875
C -2.180 0.638 1.764
C -1.859 1.208 3.032
N -1.619 1.671 4.068
H 3.160 -1.040 -0.583
H 3.069 0.581 -1.311
H 3.158 0.404 0.455
H 1.029 -0.007 -2.364
H 1.129 -1.614 -1.655
H -1.185 -1.066 -2.286
H -2.629 -0.420 -0.588
H -0.186 0.461 1.111
H -3.230 0.490 1.552